Heats of reaction (computed, gas phase, 298.15 K, ±0.7 kcal/mol):

reaction	type	ΔH (kcal/mol)
CC(=O)C=NCOC(F)(F)F + ClCl (chlorine) -> CC(=O)C=NC(Cl)OC(F)(F)F + Cl (hydrogen chloride)	chlorination of a saturated carbon	-25.9